# Bond dissociation enthalpy by substituent (calculated, gas phase, 298.15 K, ±0.5 kcal/mol)

substituent: molecule; product; bond dissociation enthalpy (kcal/mol)
methylthio: CSCC(=O)P(C)C; [CH2]SC + CP(C)[C]=O; 69.5
formyl: CP(C)C(=O)CC=O; CP(C)[C]=O + [CH2]C=O; 68.2
2-thienyl: CP(C)C(=O)Cc1cccs1; CP(C)[C]=O + [CH2]c1cccs1; 61.8
trimethylsilyl: CP(C)C(=O)C[Si](C)(C)C; CP(C)[C]=O + [CH2][Si](C)(C)C; 78.1
cyclopropyl: CP(C)C(=O)CC1CC1; CP(C)[C]=O + [CH2]C1CC1; 73.5
H: CC(=O)P(C)C; [CH3] + CP(C)[C]=O; 74.8
carboxymethyl: CP(C)C(=O)CCC(=O)O; CP(C)[C]=O + [CH2]CC(=O)O; 78.7
4-chlorophenyl: CP(C)C(=O)Cc1ccc(Cl)cc1; CP(C)[C]=O + [CH2]c1ccc(Cl)cc1; 64.5